Computed reaction enthalpies from bond strengths (gas phase, 298.15 K, bond dissociation enthalpies in kcal/mol, ±0.6 kcal/mol)

COCc1cccc(CC(C)=O)c1 + N -> CC(=O)CN + COCc1ccccc1: ΔH 11.0 kcal/mol
  broken: C-C in COCc1cccc(CC(C)=O)c1 97.0, N-H in N 107.2
  formed: C-N in CC(=O)CN 80.7, C-H in COCc1ccccc1 112.5